# Interaction energies, computed (isolated molecules, molecules kept rigid in the shapes that they have in contact, zero with the same shapes far apart, ±0.1 kcal/mol)

## c1cnc[nH]1 and C1CO1 (ethylene oxide), H···O

{"distance_angstrom": 1.52, "interaction_energy_kcal_per_mol": -1.9}
{"distance_angstrom": 1.72, "interaction_energy_kcal_per_mol": -6.1}
{"distance_angstrom": 1.92, "interaction_energy_kcal_per_mol": -6.9}
{"distance_angstrom": 2.12, "interaction_energy_kcal_per_mol": -6.5}
{"distance_angstrom": 2.32, "interaction_energy_kcal_per_mol": -5.6}
{"distance_angstrom": 2.62, "interaction_energy_kcal_per_mol": -4.2}
{"distance_angstrom": 2.92, "interaction_energy_kcal_per_mol": -3.1}
{"distance_angstrom": 3.42, "interaction_energy_kcal_per_mol": -1.9}
{"distance_angstrom": 3.92, "interaction_energy_kcal_per_mol": -1.2}
{"distance_angstrom": 4.92, "interaction_energy_kcal_per_mol": -0.6}
{"distance_angstrom": 5.92, "interaction_energy_kcal_per_mol": -0.3}
{"distance_angstrom": 7.92, "interaction_energy_kcal_per_mol": -0.1}

## C=C=O (ketene) and c1ccoc1 (furan), C···C

{"distance_angstrom": 2.99, "interaction_energy_kcal_per_mol": -1.2}
{"distance_angstrom": 3.19, "interaction_energy_kcal_per_mol": -2.7}
{"distance_angstrom": 3.39, "interaction_energy_kcal_per_mol": -3.0}
{"distance_angstrom": 3.59, "interaction_energy_kcal_per_mol": -2.9}
{"distance_angstrom": 3.79, "interaction_energy_kcal_per_mol": -2.5}
{"distance_angstrom": 4.09, "interaction_energy_kcal_per_mol": -1.9}
{"distance_angstrom": 4.39, "interaction_energy_kcal_per_mol": -1.4}
{"distance_angstrom": 4.89, "interaction_energy_kcal_per_mol": -0.9}
{"distance_angstrom": 5.39, "interaction_energy_kcal_per_mol": -0.5}
{"distance_angstrom": 6.39, "interaction_energy_kcal_per_mol": -0.2}
{"distance_angstrom": 7.39, "interaction_energy_kcal_per_mol": -0.1}
{"distance_angstrom": 9.39, "interaction_energy_kcal_per_mol": 0.0}

## CF (fluoromethane) and OO (hydrogen peroxide), F···H

{"distance_angstrom": 1.50, "interaction_energy_kcal_per_mol": -0.7}
{"distance_angstrom": 1.70, "interaction_energy_kcal_per_mol": -4.5}
{"distance_angstrom": 1.90, "interaction_energy_kcal_per_mol": -5.3}
{"distance_angstrom": 2.10, "interaction_energy_kcal_per_mol": -4.9}
{"distance_angstrom": 2.30, "interaction_energy_kcal_per_mol": -4.2}
{"distance_angstrom": 2.60, "interaction_energy_kcal_per_mol": -3.1}
{"distance_angstrom": 2.90, "interaction_energy_kcal_per_mol": -2.2}
{"distance_angstrom": 3.40, "interaction_energy_kcal_per_mol": -1.4}
{"distance_angstrom": 3.90, "interaction_energy_kcal_per_mol": -0.9}
{"distance_angstrom": 4.90, "interaction_energy_kcal_per_mol": -0.4}
{"distance_angstrom": 5.90, "interaction_energy_kcal_per_mol": -0.2}
{"distance_angstrom": 7.90, "interaction_energy_kcal_per_mol": -0.1}

## COCC=C=O and S (hydrogen sulfide), O···S

{"distance_angstrom": 3.07, "interaction_energy_kcal_per_mol": -1.7}
{"distance_angstrom": 3.27, "interaction_energy_kcal_per_mol": -3.4}
{"distance_angstrom": 3.47, "interaction_energy_kcal_per_mol": -3.8}
{"distance_angstrom": 3.67, "interaction_energy_kcal_per_mol": -3.6}
{"distance_angstrom": 3.87, "interaction_energy_kcal_per_mol": -3.2}
{"distance_angstrom": 4.17, "interaction_energy_kcal_per_mol": -2.4}
{"distance_angstrom": 4.47, "interaction_energy_kcal_per_mol": -1.8}
{"distance_angstrom": 4.97, "interaction_energy_kcal_per_mol": -1.0}
{"distance_angstrom": 5.47, "interaction_energy_kcal_per_mol": -0.6}
{"distance_angstrom": 6.47, "interaction_energy_kcal_per_mol": -0.2}
{"distance_angstrom": 7.47, "interaction_energy_kcal_per_mol": -0.1}
{"distance_angstrom": 9.47, "interaction_energy_kcal_per_mol": 0.0}